Effects of one substituent, computed (isolated molecules, 298.15 K, ±0.6 kcal/mol)

Bond dissociation enthalpy:

substituent: molecule | product | bond dissociation enthalpy (kcal/mol)
nitro: CC(CC[N+](=O)[O-])c1ccccc1 | [CH2]C(CC[N+](=O)[O-])c1ccccc1 + [H] | 101.7
dimethylamino: CC(CCN(C)C)c1ccccc1 | [CH2]C(CCN(C)C)c1ccccc1 + [H] | 101.3
benzyl: CC(CCCc1ccccc1)c1ccccc1 | [CH2]C(CCCc1ccccc1)c1ccccc1 + [H] | 101.7
acetamido: CC(=O)NCCC(C)c1ccccc1 | [CH2]C(CCNC(C)=O)c1ccccc1 + [H] | 101.7
bromo: CC(CCBr)c1ccccc1 | [CH2]C(CCBr)c1ccccc1 + [H] | 101.5
methyl: CCCC(C)c1ccccc1 | [CH2]C(CCC)c1ccccc1 + [H] | 101.5
H: CCC(C)c1ccccc1 | [CH2]C(CC)c1ccccc1 + [H] | 101.5
chloro: CC(CCCl)c1ccccc1 | [CH2]C(CCCl)c1ccccc1 + [H] | 101.5
methylsulfonyl: CC(CCS(C)(=O)=O)c1ccccc1 | [CH2]C(CCS(C)(=O)=O)c1ccccc1 + [H] | 101.7
acetyl: CC(=O)CCC(C)c1ccccc1 | [CH2]C(CCC(C)=O)c1ccccc1 + [H] | 101.6
methoxycarbonyl: COC(=O)CCC(C)c1ccccc1 | [CH2]C(CCC(=O)OC)c1ccccc1 + [H] | 101.6
methylthio: CSCCC(C)c1ccccc1 | [CH2]C(CCSC)c1ccccc1 + [H] | 101.4

substituent: molecule | product | bond dissociation enthalpy (kcal/mol)
methylthio: CSc1cccc2ccc(Br)cc12 | CSc1c[c]cc2ccc(Br)cc12 + [H] | 112.9
methylsulfonyl: CS(=O)(=O)c1cccc2ccc(Br)cc12 | CS(=O)(=O)c1c[c]cc2ccc(Br)cc12 + [H] | 113.6
acetoxy: CC(=O)Oc1cccc2ccc(Br)cc12 | CC(=O)Oc1c[c]cc2ccc(Br)cc12 + [H] | 113.3
isopropyl: CC(C)c1cccc2ccc(Br)cc12 | CC(C)c1c[c]cc2ccc(Br)cc12 + [H] | 112.7
dimethylamino: CN(C)c1cccc2ccc(Br)cc12 | CN(C)c1c[c]cc2ccc(Br)cc12 + [H] | 112.4
carboxy: O=C(O)c1cccc2ccc(Br)cc12 | O=C(O)c1c[c]cc2ccc(Br)cc12 + [H] | 113.5
hydroxymethyl: OCc1cccc2ccc(Br)cc12 | OCc1c[c]cc2ccc(Br)cc12 + [H] | 113.0
acetyl: CC(=O)c1cccc2ccc(Br)cc12 | CC(=O)c1c[c]cc2ccc(Br)cc12 + [H] | 113.3
mercapto: Sc1cccc2ccc(Br)cc12 | Sc1c[c]cc2ccc(Br)cc12 + [H] | 113.1
trifluoromethyl: FC(F)(F)c1cccc2ccc(Br)cc12 | FC(F)(F)c1c[c]cc2ccc(Br)cc12 + [H] | 113.7
benzyl: Brc1ccc2cccc(Cc3ccccc3)c2c1 | Brc1ccc2c[c]cc(Cc3ccccc3)c2c1 + [H] | 112.9
H: Brc1ccc2ccccc2c1 | Brc1ccc2c[c]ccc2c1 + [H] | 113.0

Proton affinity:

substituent: molecule | product | proton affinity (kcal/mol)
H: CC(=O)CCNC(=O)CN | CC(=O)CCNC(=[OH+])CN | 226.4
propynyl: CC#CC(N)C(=O)NCCC(C)=O | CC#CC(N)C(=[OH+])NCCC(C)=O | 229.0
vinyl: C=CC(N)C(=O)NCCC(C)=O | C=CC(N)C(=[OH+])NCCC(C)=O | 228.4
2-furyl: CC(=O)CCNC(=O)C(N)c1ccco1 | CC(=O)CCNC(=[OH+])C(N)c1ccco1 | 228.6
fluoro: CC(=O)CCNC(=O)C(N)F | CC(=O)CCNC(=[OH+])C(N)F | 220.0
methyl: CC(=O)CCNC(=O)C(C)N | CC(=O)CCNC(=[OH+])C(C)N | 230.4
4-fluorophenyl: CC(=O)CCNC(=O)C(N)c1ccc(F)cc1 | CC(=O)CCNC(=[OH+])C(N)c1ccc(F)cc1 | 227.6